Enthalpies of isomers (calculated, isolated molecules, 298.15 K)

**C10H15N7O2S (±1.3 kJ/mol)**

{"isomer": "C=C[C@H]1S[C@H](NC(=O)[C@@H]2Nc3nn[nH]c32)O[C@H]1CNN", "relative_enthalpy_kj_per_mol": 0}
{"isomer": "C=C[C@H]1S[C@@H](NC(=O)[C@H]2Nc3nn[nH]c32)O[C@@H]1CNN", "relative_enthalpy_kj_per_mol": 6}
{"isomer": "C=C[C@H]1S[C@@H](NC(=O)[C@H]2Nc3nn[nH]c32)O[C@H]1CNN", "relative_enthalpy_kj_per_mol": 10}
{"isomer": "C=C[C@H]1S[C@H](NC(=O)[C@H]2Nc3nn[nH]c32)O[C@H]1CNN", "relative_enthalpy_kj_per_mol": 11}

**C6H3N3O3 (±2 kJ/mol)**

{"isomer": "O=[N+]([O-])c1cc2nnccc2o1", "relative_enthalpy_kj_per_mol": 0}
{"isomer": "O=[N+]([O-])c1cnc2conc2c1", "relative_enthalpy_kj_per_mol": 15}

**C4H11NOSi (±1.4 kJ/mol)**

{"isomer": "CC(=O)CC[SiH2]N", "relative_enthalpy_kj_per_mol": 0}
{"isomer": "CCNC(=O)C[SiH3]", "relative_enthalpy_kj_per_mol": 65}
{"isomer": "NC[C@H](C=O)C[SiH3]", "relative_enthalpy_kj_per_mol": 152}
{"isomer": "NC[C@H]([SiH3])CC=O", "relative_enthalpy_kj_per_mol": 160}
{"isomer": "CO/C(C)=N/C[SiH3]", "relative_enthalpy_kj_per_mol": 176}
{"isomer": "C/N=C(\\[SiH3])COC", "relative_enthalpy_kj_per_mol": 256}

**C18H24N2O2Si (±4 kJ/mol)**

{"isomer": "CC(=O)Nc1nccc(O[C@H](c2ccccc2)[Si](C)(C)C)c1C", "relative_enthalpy_kj_per_mol": 0}
{"isomer": "C[Si](C)(C)[C@H]1CC[C@H](O)c2ccc([C@@H](O)c3ncccn3)cc21", "relative_enthalpy_kj_per_mol": 28}

**C13H22N4O5S (±4 kJ/mol)**

{"isomer": "O=S(=O)(Nc1ncno1)[C@H]1[C@H](CO)CC[C@@H]2CNCC[C@@H](O)[C@H]21", "relative_enthalpy_kj_per_mol": 0}
{"isomer": "N[C@H]1C[C@@H]2C[C@H](S(=O)(=O)c3nnco3)CC[C@H]2[C@@H]1N(O)CCO", "relative_enthalpy_kj_per_mol": 153}

**C8H13NO2 (±0.9 kJ/mol)**

{"isomer": "NC(=O)[C@H]1CC[C@@H]2OC[C@@H]2C1", "relative_enthalpy_kj_per_mol": 0}
{"isomer": "NC(=O)[C@H]1CC[C@H]2OC[C@H]2C1", "relative_enthalpy_kj_per_mol": 2}
{"isomer": "NC(=O)[C@H]1CC[C@@H]2OC[C@H]2C1", "relative_enthalpy_kj_per_mol": 41}
{"isomer": "NC(=O)[C@H]1CC[C@H]2OC[C@@H]2C1", "relative_enthalpy_kj_per_mol": 45}

**C7H9BrO (±0.8 kJ/mol)**

{"isomer": "CC(=O)C/C=C/C=C\\Br", "relative_enthalpy_kj_per_mol": 0}
{"isomer": "CC(=O)C/C=C/C=C/Br", "relative_enthalpy_kj_per_mol": 3}
{"isomer": "CC(=O)C/C=C\\C=C/Br", "relative_enthalpy_kj_per_mol": 6}
{"isomer": "CC(=O)C/C=C\\C=C\\Br", "relative_enthalpy_kj_per_mol": 7}

**C8H16N2 (±0.8 kJ/mol)**

{"isomer": "C=C[C@H](CN)C[C@@H](N)C=C", "relative_enthalpy_kj_per_mol": 0}
{"isomer": "C=C[C@H](CN)C[C@H](N)C=C", "relative_enthalpy_kj_per_mol": 3}